Calculated positions (Å), a relaxed molecule. Atoms in the order of the SMILES, hydrogens last

FC(F)/C(=C/CCl)C1CC1:

Double bond: C4=C5

C4=C5 E: C2 and C6 on opposite sides

F1: at (1.386, 0.786, -2.245)
C2: at (1.846, 0.590, -0.979)
F3: at (2.267, 1.805, -0.531)
C4: at (0.767, 0.062, -0.083)
C5: at (0.947, -1.159, 0.434)
C6: at (0.045, -1.823, 1.411)
Cl7: at (-0.793, -3.213, 0.643)
C8: at (-0.379, 0.971, 0.179)
C9: at (-1.311, 1.345, -0.945)
C10: at (-1.801, 0.475, 0.172)
H11: at (2.711, -0.069, -1.037)
H12: at (1.822, -1.727, 0.139)
H13: at (-0.721, -1.155, 1.784)
H14: at (0.609, -2.237, 2.242)
H15: at (-0.157, 1.774, 0.869)
H16: at (-1.647, 2.369, -0.986)
H17: at (-1.145, 0.877, -1.901)
H18: at (-2.481, 0.899, 0.894)
H19: at (-1.968, -0.567, -0.058)